Conformers of CCO/C(=N\OCCO)c1cc2c(C)cc(C(C)=O)cc2nn1 (computed, isolated molecules, atoms numbered as in the SMILES, hydrogens last, from a machine-learned potential, ±0.004 eV)

conformer	shape	relative energy (eV)
1	C1-C2-O3-C4 52°; C2-O3-C4-N5 38°; C4-N5-O6-C7 179°; N5-O6-C7-C8 -55°; O6-C7-C8-O9 83°; hydrogen bond O9-H···N5 2.12 Å	0.000
2	C1-C2-O3-C4 51°; C2-O3-C4-N5 42°; C4-N5-O6-C7 178°; N5-O6-C7-C8 54°; O6-C7-C8-O9 -83°; hydrogen bond O9-H···N5 2.11 Å	0.013
3	C1-C2-O3-C4 -159°; C2-O3-C4-N5 154°; C4-N5-O6-C7 178°; N5-O6-C7-C8 -170°; O6-C7-C8-O9 64°	0.037
4	C1-C2-O3-C4 148°; C2-O3-C4-N5 45°; C4-N5-O6-C7 176°; N5-O6-C7-C8 -72°; O6-C7-C8-O9 -59°	0.081
5	C1-C2-O3-C4 -64°; C2-O3-C4-N5 149°; C4-N5-O6-C7 179°; N5-O6-C7-C8 60°; O6-C7-C8-O9 -78°; hydrogen bond O9-H···N5 1.99 Å	0.083